Vibrations, calculated (isolated molecules, harmonic):

N#Cc1c(Br)c(O)cc(OC(F)(F)F)c1CC#C[C@@H]1CCC[C@@H]1O, C16H13BrF3NO3

Frequencies (harmonic, cm-1): 10, 19, 25, 40, 45, 48, 64, 70, 86, 102, 118, 124, 170, 189, 200, 234, 251, 264, 279, 297, 314, 344, 358, 373, 388, 398, 414, 444, 452, 468, 489, 498, 522, 552, 580, 605, 622, 628, 651, 677, 698, 705, 731, 768, 787, 832, 848, 879, 886, 899, 908, 909, 931, 961, 1012, 1022, 1037, 1060, 1085, 1124, 1169, 1180, 1198, 1208, 1215, 1222, 1226, 1228, 1254, 1278, 1281, 1292, 1305, 1307, 1331, 1339, 1342, 1350, 1359, 1378, 1381, 1427, 1475, 1485, 1485, 1495, 1502, 1519, 1633, 1645, 2282, 2308, 3032, 3040, 3061, 3061, 3072, 3081, 3107, 3110, 3124, 3135, 3232, 3742, 3801
Zero-point energy: 701.0 kJ/mol
Entropy at 298.15 K (vibrations below 60 cm^-1 counted as 60): 678.0 J/(mol K)
Rotational constants (GHz): 0.256, 0.123, 0.099

N#Cc1c(Br)n[nH]c1S(N)(=O)=O, C4H3BrN4O2S

Frequencies (harmonic, cm-1): 39, 68, 87, 110, 154, 223, 238, 261, 322, 351, 413, 422, 480, 482, 508, 523, 579, 615, 638, 665, 691, 714, 915, 997, 1077, 1130, 1177, 1217, 1296, 1380, 1409, 1444, 1504, 1565, 1590, 2290, 3537, 3637, 3666
Zero-point energy: 229.8 kJ/mol
Entropy at 298.15 K (vibrations below 60 cm^-1 counted as 60): 452.0 J/(mol K)
Rotational constants (GHz): 1.398, 0.336, 0.286

N#Cc1c(C#Cn2ccc3c(C(N)=O)cccc32)ncc(Br)c1N, C17H10BrN5O

Frequencies (harmonic, cm-1): 16, 25, 31, 51, 64, 82, 87, 125, 129, 146, 170, 180, 211, 217, 219, 228, 258, 321, 326, 345, 370, 378, 392, 419, 424, 454, 469, 487, 498, 519, 547, 578, 578, 593, 594, 599, 613, 632, 650, 661, 688, 734, 758, 763, 778, 779, 829, 854, 873, 902, 927, 940, 957, 988, 1015, 1068, 1079, 1099, 1107, 1150, 1174, 1185, 1217, 1229, 1272, 1287, 1323, 1334, 1349, 1377, 1387, 1409, 1454, 1495, 1515, 1529, 1566, 1590, 1601, 1622, 1636, 1650, 1663, 1751, 2266, 2313, 3186, 3186, 3198, 3210, 3268, 3291, 3596, 3599, 3726, 3732
Zero-point energy: 629.0 kJ/mol
Entropy at 298.15 K (vibrations below 60 cm^-1 counted as 60): 638.6 J/(mol K)
Rotational constants (GHz): 0.766, 0.061, 0.056